Isomers (calculated, isolated molecules, 298.15 K)

C5H9N3O3 (±0.2 kcal/mol):

isomer: ΔH relative to the lowest isomer listed (kcal/mol)
CN(C)/C=N\C(=O)C[N+](=O)[O-]: 5.1
CN(C)/C=N/C(=O)C[N+](=O)[O-]: 0.0

C4H5ClN2S (±0.4 kcal/mol):

C#CCNC(=S)NCl: 58.1
NCc1nc(Cl)cs1: 0.0

C4H6FNO (±0.17 kcal/mol):

OC/C=C\C=N/F: 2.7
OC/C=C\C=N\F: 2.0
OC/C=C/C=N\F: 0.3
OC/C=C/C=N/F: 0.0